Conformers of CC(=O)[C@@H]1CN[C@@](C)(B(O)O)S1 (computed, gas phase, atoms numbered as in the SMILES, hydrogens last, ±0.4 kJ/mol)

conformer: shape, energy above the lowest (kJ/mol)
- 1: C1-C2-C4-C5 -166°; N6-C7-B9-O10 -164°; C7-B9-O10-H23 1°; C7-B9-O11-H24 178°, 0.0
- 2: C1-C2-C4-C5 76°; N6-C7-B9-O10 18°; C7-B9-O10-H23 177°; C7-B9-O11-H24 2°; hydrogen bond N6-H···O10 2.22 Å, 5.1
- 3: C1-C2-C4-C5 76°; N6-C7-B9-O10 16°; C7-B9-O10-H23 176°; C7-B9-O11-H24 -175°; hydrogen bond N6-H···O10 2.23 Å, 13.8
- 4: C1-C2-C4-C5 77°; N6-C7-B9-O10 121°; C7-B9-O10-H23 -5°; C7-B9-O11-H24 1°, 16.0
- 5: C1-C2-C4-C5 53°; N6-C7-B9-O10 20°; C7-B9-O10-H23 177°; C7-B9-O11-H24 -173°, 19.0